Calculated proton affinities (gas phase, 298.15 K, machine-learned potential, ±0.5 kcal/mol)

**COC(=O)c1ccc(C(C)=O)[nH]1**

ion formed	atom	proton affinity (kcal/mol)
COC(=[OH+])c1ccc(C(C)=O)[nH]1	O	202.6
C[OH+]C(=O)c1ccc(C(C)=O)[nH]1	O	179.9

**CC(=O)C1C=C1**

ion formed	atom	proton affinity (kcal/mol)
CC(=[OH+])C1C=C1	O	205.6

**CC1CCCC(N)N1**

ion formed	atom	proton affinity (kcal/mol)
CC1CCCC(N)[NH2+]1	N	232.8
CC1CCCC([NH3+])N1	N	223.2

**O=C(OCF)C(O)c1ccccc1**

ion formed	atom	proton affinity (kcal/mol)
OC(C(=[OH+])OCF)c1ccccc1	O	198.2
O=C(OCF)C([OH2+])c1ccccc1	O	193.4
O=C([OH+]CF)C(O)c1ccccc1	O	180.2